# Bond strengths (computed, gas phase, 298.15 K, ±0.019 eV)

## OCCPC1CCC1

{"bond": "C-O", "radicals_formed": "[OH] + [CH2]CPC1CCC1", "bond_dissociation_enthalpy_ev": 4.028}
{"bond": "C-C", "radicals_formed": "[CH2]O + [CH2]PC1CCC1", "bond_dissociation_enthalpy_ev": 3.549}
{"bond": "C-P", "radicals_formed": "[CH2]CO + [PH]C1CCC1", "bond_dissociation_enthalpy_ev": 3.134}
{"bond": "C-P", "radicals_formed": "OCC[PH] + [CH]1CCC1", "bond_dissociation_enthalpy_ev": 3.154}
{"bond": "O-H", "radicals_formed": "[O]CCPC1CCC1 + [H]", "bond_dissociation_enthalpy_ev": 4.607}
{"bond": "C-H", "radicals_formed": "O[CH]CPC1CCC1 + [H]", "bond_dissociation_enthalpy_ev": 4.090}
{"bond": "C-H", "radicals_formed": "OC[CH]PC1CCC1 + [H]", "bond_dissociation_enthalpy_ev": 4.169}
{"bond": "P-H", "radicals_formed": "OCC[P]C1CCC1 + [H]", "bond_dissociation_enthalpy_ev": 3.495}
{"bond": "C-H", "radicals_formed": "OCCP[C]1CCC1 + [H]", "bond_dissociation_enthalpy_ev": 4.125}
{"bond": "C-H", "radicals_formed": "OCCPC1[CH]CC1 + [H]", "bond_dissociation_enthalpy_ev": 4.288}
{"bond": "C-H", "radicals_formed": "OCCPC1C[CH]C1 + [H]", "bond_dissociation_enthalpy_ev": 4.335}

## OCCPOC(F)(F)F

{"bond": "C-O", "radicals_formed": "[OH] + [CH2]CPOC(F)(F)F", "bond_dissociation_enthalpy_ev": 4.024}
{"bond": "C-C", "radicals_formed": "[CH2]O + [CH2]POC(F)(F)F", "bond_dissociation_enthalpy_ev": 3.626}
{"bond": "C-P", "radicals_formed": "[CH2]CO + FC(F)(F)O[PH]", "bond_dissociation_enthalpy_ev": 3.172}
{"bond": "O-P", "radicals_formed": "OCC[PH] + [O]C(F)(F)F", "bond_dissociation_enthalpy_ev": 4.145}
{"bond": "C-O", "radicals_formed": "[O]PCCO + F[C](F)F", "bond_dissociation_enthalpy_ev": 3.207}
{"bond": "C-F", "radicals_formed": "OCCPO[C](F)F + [F]", "bond_dissociation_enthalpy_ev": 5.539}
{"bond": "O-H", "radicals_formed": "[O]CCPOC(F)(F)F + [H]", "bond_dissociation_enthalpy_ev": 4.554}
{"bond": "C-H", "radicals_formed": "O[CH]CPOC(F)(F)F + [H]", "bond_dissociation_enthalpy_ev": 4.053}
{"bond": "C-H", "radicals_formed": "OC[CH]POC(F)(F)F + [H]", "bond_dissociation_enthalpy_ev": 4.232}
{"bond": "P-H", "radicals_formed": "OCC[P]OC(F)(F)F + [H]", "bond_dissociation_enthalpy_ev": 3.408}

## OCP

{"bond": "C-O", "radicals_formed": "[OH] + [CH2]P", "bond_dissociation_enthalpy_ev": 3.810}
{"bond": "C-P", "radicals_formed": "[CH2]O + [PH2]", "bond_dissociation_enthalpy_ev": 2.849}
{"bond": "O-H", "radicals_formed": "[O]CP + [H]", "bond_dissociation_enthalpy_ev": 4.253}
{"bond": "C-H", "radicals_formed": "O[CH]P + [H]", "bond_dissociation_enthalpy_ev": 3.920}
{"bond": "P-H", "radicals_formed": "OC[PH] + [H]", "bond_dissociation_enthalpy_ev": 3.568}

## OCPCCF

{"bond": "C-O", "radicals_formed": "[OH] + [CH2]PCCF", "bond_dissociation_enthalpy_ev": 3.796}
{"bond": "C-P", "radicals_formed": "[CH2]O + FCC[PH]", "bond_dissociation_enthalpy_ev": 2.949}
{"bond": "C-P", "radicals_formed": "OC[PH] + [CH2]CF", "bond_dissociation_enthalpy_ev": 3.224}
{"bond": "C-C", "radicals_formed": "[CH2]PCO + [CH2]F", "bond_dissociation_enthalpy_ev": 3.772}
{"bond": "C-F", "radicals_formed": "[CH2]CPCO + [F]", "bond_dissociation_enthalpy_ev": 4.864}
{"bond": "O-H", "radicals_formed": "[O]CPCCF + [H]", "bond_dissociation_enthalpy_ev": 4.243}
{"bond": "C-H", "radicals_formed": "O[CH]PCCF + [H]", "bond_dissociation_enthalpy_ev": 4.006}
{"bond": "P-H", "radicals_formed": "OC[P]CCF + [H]", "bond_dissociation_enthalpy_ev": 3.555}
{"bond": "C-H", "radicals_formed": "OCP[CH]CF + [H]", "bond_dissociation_enthalpy_ev": 4.118}
{"bond": "C-H", "radicals_formed": "OCPC[CH]F + [H]", "bond_dissociation_enthalpy_ev": 4.277}